A distorted molecule: calculated positions (Å) and forces (meV/Å, ±9); atoms in the order of the SMILES, hydrogens last

C=C[C@@H]1CCC=C1[N+](=O)[O-]

Energy above the relaxed shape: 1020 meV

19
positions, forces
C 1.184 -1.083 1.637 -1764 847 -3340
C 1.193 -1.258 0.222 -313 1314 5980
C 0.214 -0.698 -0.673 -1786 780 -2092
C 0.685 0.620 -1.405 567 -776 388
C 0.194 1.775 -0.564 427 3261 -326
C -1.016 1.288 0.134 740 -4061 -1059
C -0.998 -0.116 0.020 11 4142 589
N -2.021 -0.876 0.605 -1448 -1865 -306
O -2.978 -0.360 1.238 1783 -890 -884
O -1.904 -2.090 0.295 -884 1044 1077
H 0.389 -0.501 2.240 1256 -1157 -1360
H 1.991 -1.475 2.179 913 -479 730
H 2.033 -1.703 -0.195 1313 -972 -679
H -0.040 -1.476 -1.444 -83 777 710
H 1.756 0.632 -1.522 449 -9 55
H 0.284 0.681 -2.399 -488 -129 -350
H -0.013 2.735 -1.223 364 -1827 1291
H 0.951 2.115 0.208 -667 -369 -793
H -1.783 1.838 0.616 -389 369 369